## Enthalpies of isomers of C4H5F3O2S, computed (isolated molecules, 298.15 K, from a machine-learned potential, ±0.02 eV)

isomer: relative enthalpy (eV)
FC(F)(F)O[C@H]1CSCO1: 0.451
CC(=S)OCOC(F)(F)F: 0.544
C[S@](=O)/C=C/OC(F)(F)F: 1.628
O=C(CS)OCC(F)(F)F: 0.000
CSC(=O)COC(F)(F)F: 0.155
CC(=O)SCOC(F)(F)F: 0.108